# Calculated geometry and vibrations of O=C(O)N(CO)B(O)O, C2H6BNO5 (isolated molecules, Å, at the energy minimum)

15
O=C(O)N(CO)B(O)O C2H6BNO5
H 1.683 1.765 -0.097
C 0.185 1.016 -1.031
O 0.098 1.471 1.647
C -0.349 -1.354 -0.597
H -0.689 -1.590 1.792
H -0.430 1.873 -0.765
H 0.055 1.593 2.596
N -0.189 -0.080 -0.136
B -0.224 0.187 1.299
O -0.620 -2.316 0.099
O 1.547 1.333 -0.945
H -0.332 -2.409 -2.113
H -0.010 0.721 -2.052
O -0.195 -1.474 -1.926
O -0.530 -0.737 2.228

Frequencies (harmonic, cm-1): 68, 91, 112, 156, 251, 347, 393, 414, 461, 478, 536, 546, 572, 663, 692, 756, 774, 815, 974, 1025, 1084, 1098, 1111, 1201, 1218, 1311, 1399, 1429, 1464, 1478, 1491, 1533, 1767, 3088, 3196, 3647, 3805, 3819, 3879
Zero-point energy: 70.3 kcal/mol
Entropy at 298.15 K (vibrations below 60 cm^-1 counted as 60): 389.9 J/(mol K)
Rotational constants (GHz): 1.964, 1.659, 0.952